## Calculated heats of reaction (isolated molecules, 298.15 K, ±1.5 to 3 kJ/mol)

| reaction | type | ΔH (kJ/mol) |
| --- | --- | --- |
| C#Cc1ccc(S)cn1 + ClCl (chlorine) ⇌ C#Cc1ncc(S)cc1Cl + Cl (hydrogen chloride) | chlorination of the aromatic ring | -114.2 |
| C#Cc1ccc(S)cn1 + ClCl (chlorine) ⇌ C#Cc1cc(Cl)c(S)cn1 + Cl (hydrogen chloride) | chlorination of the aromatic ring | -120.2 |
| C#Cc1ccc(S)cn1 + O[N+](=O)[O-] (nitric acid) ⇌ C#Cc1ncc(S)cc1[N+](=O)[O-] + O (water) | nitration of the aromatic ring with nitric acid | -96.0 |
| C#Cc1ccc(S)cn1 + O[N+](=O)[O-] (nitric acid) ⇌ C#Cc1cc([N+](=O)[O-])c(S)cn1 + O (water) | nitration of the aromatic ring with nitric acid | -103.3 |
| C#Cc1ccc(S)cn1 + [H][H] (hydrogen) ⇌ C=Cc1ccc(S)cn1 | hydrogenation of the C#C bond to C=C | -184.3 |
| C=CCC(C)(C)C(C)C + O (water) ⇌ CC(O)CC(C)(C)C(C)C | addition of water to the C=C bond | -43.1 |
| C=CCC(C)(C)C(C)C + C (methane) ⇌ C=CCC (1-butene) + CC(C)C(C)C | exchange of groups with methane | 15.5 |
| C=CCC(C)(C)C(C)C + C=CC=C (1,3-butadiene) ⇌ CC(C)C(C)(C)CC1CC=CCC1 | Diels-Alder reaction with 1,3-butadiene | -154.4 |
| C=CCC(C)(C)C(C)C + Cl (hydrogen chloride) ⇌ CC(Cl)CC(C)(C)C(C)C | addition of hydrogen chloride to the C=C bond | -64.5 |
| C=CCC(C)(C)C(C)C + ClCl (chlorine) ⇌ C=CC(Cl)C(C)(C)C(C)C + Cl (hydrogen chloride) | chlorination of a saturated carbon | -124.8 |
| C=CCC(C)(C)C(C)C + ClCl (chlorine) ⇌ C=CCC(C)(CCl)C(C)C + Cl (hydrogen chloride) | chlorination of a saturated carbon | -114.5 |
| C=CCC(C)(C)C(C)C + [H][H] (hydrogen) ⇌ CCCC(C)(C)C(C)C | hydrogenation of the C=C bond | -122.6 |
| C=CCC(C)(C)C(C)C + BrBr (bromine) ⇌ CC(C)C(C)(C)CC(Br)CBr | addition of bromine to the C=C bond | -117.2 |
| CC(C)(C)NC(N)=O + O (water) ⇌ CC(C)(C)N + NC(=O)O | hydrolysis of the C(=O)-N bond | 8.8 |
| CC(C)(C)NC(N)=O + C (methane) ⇌ CC (ethane) + CC(C)NC(N)=O | exchange of groups with methane | 19.3 |
| CC(C)(C)NC(N)=O + O (water) ⇌ CC(C)(C)NC(=O)O + N (ammonia) | hydrolysis of the C(=O)-N bond | -7.3 |
| CC(C)(C)NC(N)=O + ClCl (chlorine) ⇌ CC(C)(CCl)NC(N)=O + Cl (hydrogen chloride) | chlorination of a saturated carbon | -123.4 |
| BCC=C + O (water) ⇌ BCCCO | addition of water to the C=C bond | -29.1 |
| BCC=C + Cl (hydrogen chloride) ⇌ BCCCCl | addition of hydrogen chloride to the C=C bond | -70.1 |
| BCC=C + Br (hydrogen bromide) ⇌ BCC(C)Br | addition of hydrogen bromide to the C=C bond | -78.0 |
| BCC=C + C (methane) ⇌ BC + C=CC (propene) | exchange of groups with methane | 7.6 |
| BCC=C + Br (hydrogen bromide) ⇌ BCCCBr | addition of hydrogen bromide to the C=C bond | -81.1 |
| BCC=C + Cl (hydrogen chloride) ⇌ BCC(C)Cl | addition of hydrogen chloride to the C=C bond | -70.1 |
| BCC=C + [H][H] (hydrogen) ⇌ BCCC | hydrogenation of the C=C bond | -119.2 |
| BCC=C + C=CC=C (1,3-butadiene) ⇌ BCC1CC=CCC1 | Diels-Alder reaction with 1,3-butadiene | -160.1 |
| CC(=O)ONC[N+](=O)[O-] + ClCl (chlorine) ⇌ O=C(CCl)ONC[N+](=O)[O-] + Cl (hydrogen chloride) | chlorination of a saturated carbon | -90.4 |
| CC(=O)ONC[N+](=O)[O-] + ClCl (chlorine) ⇌ CC(=O)ONC(Cl)[N+](=O)[O-] + Cl (hydrogen chloride) | chlorination of a saturated carbon | -97.7 |
| CC(=O)ONC[N+](=O)[O-] + C (methane) ⇌ CC (ethane) + O=CONC[N+](=O)[O-] | exchange of groups with methane | 45.0 |
| CC(=O)OOCC(C)C + ClCl (chlorine) ⇌ CC(=O)OOCC(C)CCl + Cl (hydrogen chloride) | chlorination of a saturated carbon | -119.0 |
| CC(=O)OOCC(C)C + ClCl (chlorine) ⇌ CC(=O)OOC(Cl)C(C)C + Cl (hydrogen chloride) | chlorination of a saturated carbon | -134.5 |
| CC(=O)OOCC(C)C + C (methane) ⇌ CCC (propane) + CCOOC(C)=O | exchange of groups with methane | 18.0 |
| CC(=O)OOCC(C)C + [H][H] (hydrogen) ⇌ CC(=O)O (acetic acid) + CC(C)CO | reduction of the peroxide with hydrogen | -307.7 |
| CC(=O)OCP(C)(C)=O + C (methane) ⇌ CC (ethane) + CP(C)(=O)COC=O | exchange of groups with methane | 42.9 |
| CC(=O)OCP(C)(C)=O + ClCl (chlorine) ⇌ CC(=O)OC(Cl)P(C)(C)=O + Cl (hydrogen chloride) | chlorination of a saturated carbon | -118.8 |
| CC(=O)OCP(C)(C)=O + ClCl (chlorine) ⇌ CC(=O)OCP(C)(=O)CCl + Cl (hydrogen chloride) | chlorination of a saturated carbon | -101.7 |
| CC(=O)OCP(C)(C)=O + O (water) ⇌ CC(=O)O (acetic acid) + CP(C)(=O)CO | hydrolysis of the C(=O)-O bond | 9.1 |
| C=CN(C)CCN + ClCl (chlorine) ⇌ C=CN(C)CC(N)Cl + Cl (hydrogen chloride) | chlorination of a saturated carbon | -148.1 |
| C=CN(C)CCN + C=CC=C (1,3-butadiene) ⇌ CN(CCN)C1CC=CCC1 | Diels-Alder reaction with 1,3-butadiene | -137.4 |
| C=CN(C)CCN + [H][H] (hydrogen) ⇌ CCN(C)CCN | hydrogenation of the C=C bond | -100.9 |
| C=CN(C)CCN + BrBr (bromine) ⇌ CN(CCN)C(Br)CBr | addition of bromine to the C=C bond | -126.5 |
| C=CN(C)CCN + Br (hydrogen bromide) ⇌ CC(Br)N(C)CCN | addition of hydrogen bromide to the C=C bond | -83.0 |
| C=CN(C)CCN + O (water) ⇌ CC(O)N(C)CCN | addition of water to the C=C bond | -44.6 |
| C=CN(C)CCN + C (methane) ⇌ C=CN(C)C + CCN (ethylamine) | exchange of groups with methane | 19.8 |
| C=CN(C)CCN + Br (hydrogen bromide) ⇌ CN(CCN)CCBr | addition of hydrogen bromide to the C=C bond | -46.2 |